**Geometry (computed, isolated molecules, Å, at the energy minimum)**

30
C8H17N3SSi
H -1.2943 3.0997 -0.3263
S 1.0236 1.1150 4.0799
N -0.5564 1.5204 3.8189
H 2.7571 2.0673 -0.1767
H 1.6771 3.4621 -0.2246
H -0.0467 -1.7016 1.6121
H -1.4193 -0.7188 1.0901
H -1.3261 2.0164 -1.7217
H -0.2247 -3.6921 -0.8156
C 0.3762 1.3365 1.8115
C 0.4788 -2.8584 -0.8473
C 0.7972 -0.3968 -0.6538
H 0.9334 -2.8354 -1.8390
N 1.4603 1.0458 2.5234
C -1.2277 2.0560 -0.6360
H 1.9130 2.4797 -1.6720
H 1.1341 -0.3234 -1.6949
C -1.3491 -1.3456 -1.5697
H -1.9103 -0.4304 -1.3881
H 1.2672 -3.0506 -0.1180
C 1.8188 2.4431 -0.5857
C -0.8297 -1.6073 0.8569
Si 0.4006 1.3451 -0.0839
H -2.0712 1.5294 -0.1923
H -2.0496 -2.1810 -1.5266
C -0.2309 -1.5379 -0.5467
H -1.4885 -2.4726 0.9448
H -0.9431 -1.3004 -2.5819
H 1.6913 -0.6695 -0.0786
N -0.7612 1.6053 2.5417
SMILES: CC(C)(C)C[Si](C)(C)c1nnsn1